Reaction thermochemistry, calculated (gas phase, 298.15 K, ±0.02 eV)

reaction: type; ΔH (eV); Gibbs energy of reaction (eV)
[SiH3]C=CCS + [H][H] (hydrogen) -> [SiH3]CCCS: hydrogenation of the C=C bond; -1.210; -0.839
[SiH3]CC=CCCl + ClCl (chlorine) -> [SiH3]C(Cl)C=CCCl + Cl (hydrogen chloride): chlorination of a saturated carbon; -1.149; -1.123
C#CC(C=O)C=CO + C (methane) -> C#CC(C)C=O + C=CO (vinyl alcohol): exchange of groups with methane; 0.145; 0.054